Proton affinities (calculated, isolated molecules, 298.15 K, machine-learned potential, ±0.6 kcal/mol)

CC(C)CC(C)C(N)=O

ion formed,atom,proton affinity (kcal/mol)
CC(C)CC(C)C(N)=[OH+],O,213.4

C=CCC(=O)Nc1cccc(C#N)c1

ion formed,atom,proton affinity (kcal/mol)
C=CCC(=[OH+])Nc1cccc(C#N)c1,O,207.9
C=CCC(=O)Nc1cccc(C#[NH+])c1,N,198.8

N#CCC(=O)Nc1cccc(Cl)c1

ion formed,atom,proton affinity (kcal/mol)
N#CCC(=[OH+])Nc1cccc(Cl)c1,O,198.3
[NH+]#CCC(=O)Nc1cccc(Cl)c1,N,187.5